Computed tautomeric equilibria (isolated molecules, 298.15 K, ±1.5 kJ/mol)

tautomer A: tautomer B, ΔH (A to B) (kJ/mol), ΔG (A to B) (kJ/mol), B at equilibrium (%)
CC(C)C1C=C(N)C1: CC(C)C1CC(=N)C1, -22, -22, >99
CC1C=C(C(N)=O)C1: CC1C=C(C(=N)O)C1, 41, 47, <1